## Geometry (computed, gas phase, Å, at the energy minimum)

19
C6H8N2O2S
C -0.08 -1.10 -0.06
H -0.74 0.91 0.74
S -0.19 1.31 -1.56
N 2.57 -0.15 1.89
C 1.63 -0.79 1.66
H 0.66 -1.29 -0.84
C 1.21 2.06 -0.72
H -0.33 -1.37 2.07
C -1.48 -1.64 -0.43
C -0.73 0.30 -0.16
H 1.67 2.74 -1.42
H -2.87 0.02 -0.76
H 0.65 -2.60 1.30
O -1.23 2.36 -1.70
O -1.95 -2.73 -0.59
N -1.99 -0.36 -0.46
H 0.84 2.61 0.15
C 0.43 -1.54 1.31
H 1.91 1.28 -0.42

Structure: C[S@](=O)[C@H]1NC(=O)[C@@H]1CC#N

23
C7H11NO4
O -0.64 1.46 1.29
O 2.01 -0.99 -0.68
C 0.75 1.11 -0.64
H 2.80 0.77 -0.13
C 0.07 -1.81 0.43
N -0.81 -2.94 0.60
O -1.77 -2.77 1.34
H -0.48 2.83 -0.25
H 0.77 0.22 -2.55
H -1.87 0.45 -0.06
C 1.84 0.27 -0.03
C 0.34 0.97 -1.90
C 0.13 2.11 0.30
O -0.57 -3.99 0.02
H -2.50 2.00 0.56
H 1.29 -2.85 -0.93
H -0.44 1.60 -2.30
C -1.93 1.10 0.82
H -2.43 0.57 1.62
H 1.64 0.12 1.03
H 0.91 2.66 0.84
H -0.22 -0.95 1.00
C 1.11 -1.93 -0.40

Structure: C=C(COC)CO/C=C/[N+](=O)[O-]

23
C7H11NO4
C -2.05 1.21 1.41
H 1.04 0.76 0.89
O -0.29 -1.56 0.30
H 0.13 2.60 -2.56
C -1.28 -0.60 -0.09
H 0.24 2.34 0.98
C -1.09 0.70 0.65
O 1.16 -3.37 1.71
O 0.58 1.54 -0.91
H -2.99 0.69 1.56
O 3.06 -3.97 0.86
C 0.24 1.38 0.46
C -0.23 2.51 -1.54
H -1.28 2.23 -1.54
H -0.12 3.48 -1.04
H -1.92 2.16 1.91
C 1.88 -2.39 -0.24
H -2.24 -1.04 0.16
H -1.22 -0.44 -1.17
H 2.71 -2.38 -0.91
C 0.80 -1.61 -0.45
H 0.83 -0.95 -1.31
N 2.03 -3.30 0.86

Structure: C=C(COC)CO/C=C\[N+](=O)[O-]

45
C15H23N3O3S
C -0.43 -1.84 2.73
C 1.61 -1.00 0.49
S -2.23 -0.98 0.11
C 2.79 -1.10 -0.49
H -0.50 -1.86 3.82
H -1.45 0.02 2.82
O -2.65 -0.27 -1.05
O -2.01 -2.39 0.06
N -1.51 4.14 -0.46
H -1.26 -2.44 2.34
H -0.83 3.68 -3.72
H 1.90 -2.45 -1.91
H 1.20 1.64 0.94
H -3.71 -1.58 1.66
C -0.77 3.52 -2.65
H 0.90 -3.36 2.71
H 3.33 -0.15 -0.53
C 0.48 -0.11 -0.10
C -0.69 3.21 0.03
H 1.99 -0.52 1.40
C 0.12 2.38 -0.74
O 1.39 -0.50 -2.34
C 2.34 -1.45 -1.89
H 1.96 -3.10 0.78
C 0.21 -0.56 -1.55
H -4.11 -0.13 0.92
C 1.15 -2.40 0.94
H -0.52 0.07 -2.03
H 0.29 0.17 2.60
H -1.21 0.91 0.73
C -0.59 -0.40 2.28
C -1.55 4.27 -1.79
H -2.23 5.02 -2.17
H -0.66 3.14 1.11
H 3.17 -1.42 -2.59
C 0.08 2.56 -2.12
N -3.37 -0.71 1.27
H 1.97 1.37 -0.60
C 1.01 1.35 -0.10
H -0.18 -1.59 -1.55
N 0.87 -2.41 2.37
H 0.30 -2.74 0.34
H 0.71 1.95 -2.76
H 3.50 -1.84 -0.12
C -0.81 -0.11 0.79

Structure: NS(=O)(=O)[C@H]1CCNC[C@H]2CCOC[C@]21Cc1cccnc1

45
C15H23N3O3S
H -4.49 0.80 3.39
C 2.32 1.31 -1.05
N 0.32 -2.38 2.77
C -1.52 1.34 2.20
H 0.61 -3.34 2.88
C 1.26 0.34 -1.58
H -0.86 1.87 -1.00
H -5.03 0.61 0.97
C -0.37 0.00 -3.46
H 2.29 -2.07 1.30
H 3.32 1.77 0.66
H -3.18 0.87 -0.70
C -3.72 0.92 2.64
C -4.01 0.81 1.29
H 0.05 -0.97 -3.76
C -2.99 0.96 0.37
H 4.02 -0.52 -0.08
C -0.53 1.33 -0.11
N 2.66 1.07 0.34
O -1.68 -1.72 1.46
C 3.19 -0.26 0.60
H 1.54 0.98 -3.61
S -0.33 -2.14 1.27
C 2.10 -1.35 0.51
C -1.70 1.21 0.82
O -1.39 -0.19 -2.51
H 0.32 1.90 -2.76
O -0.03 -3.31 0.49
H 1.75 -0.60 -1.83
N -2.49 1.20 3.11
H -0.34 -2.10 3.48
H -0.41 -1.80 -1.66
H 0.25 1.92 0.37
H 3.19 1.24 -1.72
H 0.69 -0.09 1.52
C 0.72 0.89 -2.90
C 0.69 -0.77 0.67
H 2.16 -1.90 -0.43
H -0.54 1.58 2.59
H 1.94 2.33 -1.12
H -0.84 0.45 -4.34
C -0.89 -0.86 -1.36
H -1.76 -1.10 -0.75
C 0.12 0.00 -0.58
H 3.59 -0.25 1.61

Structure: NS(=O)(=O)[C@H]1CCNC[C@@H]2CCOC[C@]21Cc1cccnc1